**Electron affinities of radicals (computed, gas phase, 298.15 K, ±2 kJ/mol)**

radical: anion | electron affinity (kJ/mol)
- [NH]NC(=NO)N1CC(NC(=O)n2cccn2)CN1: [NH-]NC(=NO)N1CC(NC(=O)n2cccn2)CN1 | 88.6
- NNC(=N[O])N1CC(NC(=O)n2cccn2)CN1: NNC(=N[O-])N1CC(NC(=O)n2cccn2)CN1 | 162.3
- NNC(=NO)N1CC([N]C(=O)n2cccn2)CN1: NNC(=NO)N1CC([N-]C(=O)n2cccn2)CN1 | 345.2
- NNC(=NO)N1CC(NC(=O)n2cccn2)C[N]1: NNC(=NO)N1CC(NC(=O)n2cccn2)C[N-]1 | 123.1
- [O]C#[N+][O-]: [O-]C#[N+][O-] | 235.0
- C=CCN(C)C(=O)[CH]N: C=CCN(C)C(=O)[CH-]N | 94.7
- C=CCN(C)C(=O)C[NH]: C=CCN(C)C(=O)C[NH-] | 121.2
- [C]#Cc1ccc2nc(C#C)[nH]c2c1: [C-]#Cc1ccc2nc(C#C)[nH]c2c1 | 313.6
- [C]#Cc1nc2ccc(C#C)cc2[nH]1: [C-]#Cc1nc2ccc(C#C)cc2[nH]1 | 363.0
- C#CC1=Nc2ccc(C#C)cc2[N]1: C#Cc1ccc2nc(C#C)[n-]c2c1 | 340.7
- CC[N]S(=O)(=O)CO: CC[N-]S(=O)(=O)CO | 308.1
- CCNS(=O)(=O)[CH]O: CCNS(=O)(=O)[CH-]O | 151.3
- CCNS(=O)(=O)C[O]: CCNS(=O)(=O)C[O-] | 317.0
- [CH2]C(=O)OC1CCCC(C(C)C)O1: [CH2-]C(=O)OC1CCCC(C(C)C)O1 | 189.7